Proton affinities of C=C(COC=Cc1ccccc1)C(=O)OC (calculated, gas phase, 298.15 K, from a machine-learned potential, ±0.6 kcal/mol):

ion formed	atom	proton affinity (kcal/mol)
C=C(COC=Cc1ccccc1)C(=[OH+])OC	O	210.1